# Calculated geometry (gas phase, Å, at the energy minimum)

40
C16H24
H -2.72 -1.22 -1.26
H -0.19 0.16 1.92
C 3.03 -0.26 2.86
C 0.53 -0.80 -0.64
H 0.00 3.76 -1.72
H -2.03 -2.96 0.33
C -2.44 -0.92 -0.24
C -0.26 -2.12 -0.55
C 0.85 -0.10 1.83
C -0.39 0.36 -1.09
H 2.34 0.97 -1.56
H -0.96 2.58 -2.61
H -1.56 0.81 0.68
H 0.62 1.96 -0.08
H 1.26 0.42 3.86
H -0.65 0.12 -2.13
H -4.37 -0.04 0.18
C -1.51 -2.00 0.31
H 0.40 -2.90 -0.17
H 1.26 -0.94 -1.44
H -2.38 1.13 -0.82
C 1.60 1.66 -1.96
H 1.36 1.35 -2.98
H -3.47 -0.53 1.62
H -1.41 3.03 -0.97
C -1.72 0.42 -0.33
H 3.67 -0.14 3.73
H -1.24 -1.77 1.35
H 3.14 -1.23 -0.37
C 1.36 -0.56 0.61
C -0.57 2.84 -1.63
H 4.60 -0.97 1.59
C 0.34 1.72 -1.11
C 1.68 0.06 2.94
C 2.72 -0.87 0.56
C -3.71 -0.80 0.59
H -4.25 -1.75 0.62
C 3.55 -0.72 1.66
H 2.07 2.64 -2.01
H -0.56 -2.40 -1.56

Structure: CC(C)[C@@H]1C[C@H](C)CC[C@@H]1c1ccccc1

40
C16H24
C 0.54 -0.30 3.06
C 0.06 -0.78 1.69
H -1.22 -0.52 -0.81
H 3.11 -4.10 -2.32
H -1.94 1.10 0.99
H 0.90 1.43 -1.77
H -1.62 -1.90 0.88
C 0.22 -2.47 -1.62
H -2.84 3.39 0.39
C 0.73 -1.24 -1.19
C 2.45 -3.31 -2.01
C -1.08 2.16 -1.39
C -0.92 1.48 1.01
H -0.99 2.98 -2.10
H 0.18 3.06 0.07
H -0.33 0.67 -2.77
H 0.79 -1.52 1.34
H -1.74 4.60 -0.28
H -2.11 1.79 -1.46
H 0.69 -1.15 3.73
C -0.12 1.04 -1.76
H -1.20 -2.32 2.53
C 1.07 -3.50 -2.02
C 2.97 -2.09 -1.59
C -0.84 2.65 0.03
H 0.66 -4.44 -2.35
H -0.85 -2.63 -1.63
H 2.53 -0.12 -0.86
H 1.07 0.79 0.68
H -0.18 0.37 3.53
H 4.04 -1.93 -1.57
H 1.49 0.23 2.98
C 0.06 0.36 0.66
H -1.61 4.13 1.42
C -1.81 3.76 0.41
C -1.28 -1.49 1.83
H -2.05 -0.82 2.21
H -0.73 1.85 2.02
C -0.20 -0.13 -0.77
C 2.11 -1.07 -1.19

Structure: CC(C)[C@@H]1C[C@H](C)CC[C@H]1c1ccccc1

35
C12H15N7O
H -2.74 -0.13 1.24
C 0.59 -1.58 4.08
N 0.65 1.32 1.86
H -0.09 1.41 1.17
C -1.23 -0.62 2.77
H 1.59 2.25 -5.90
H -0.17 -1.48 -1.93
H 1.06 -1.43 -3.79
H 0.05 -2.52 4.07
C -2.04 -1.85 2.45
N 2.10 0.59 3.29
H -1.70 0.11 3.43
C 0.13 0.29 -2.90
C 0.94 0.32 2.71
C 0.43 2.35 -4.09
C 1.18 1.70 -5.07
H 0.26 3.42 -4.17
O -1.07 1.10 -0.36
H 1.98 -0.19 -5.70
C 1.40 0.33 -4.95
H -1.46 -2.75 2.28
H 0.38 -1.05 5.01
H -0.67 2.17 -2.25
C -1.89 -0.78 1.42
N -0.37 -0.50 -1.84
N -1.13 -1.08 0.25
C 0.88 -0.37 -3.87
H -2.99 -1.99 2.92
N 2.51 1.77 2.75
C -0.10 1.66 -3.01
H 1.65 -1.77 4.03
N 1.67 2.21 1.90
N 0.18 -0.80 2.91
C -0.87 -0.08 -0.65
H -1.12 -2.03 -0.07

Structure: CN(c1nnn[nH]1)[C@@H]1C[C@@H]1NC(=O)Nc1ccccc1

35
C12H15N7O
C 0.81 0.59 -4.40
C 0.03 0.36 -3.27
H 0.82 -3.55 3.32
C -1.12 0.73 -0.35
N 0.18 0.35 -0.23
H 0.72 0.86 1.78
H 1.40 -0.21 -4.82
C 0.73 0.06 1.05
C 0.02 2.86 -4.48
H 1.40 2.02 -5.89
C 0.80 1.84 -5.01
H 1.24 -2.49 4.67
H 2.68 -0.68 1.79
H -1.80 -0.06 2.16
C 0.57 -1.33 1.61
H -2.45 1.59 -1.56
C -0.74 2.64 -3.34
H 2.22 -1.29 0.12
N -2.38 -1.24 4.95
H 0.01 3.84 -4.95
N -2.76 -0.54 3.95
C -0.74 -1.27 3.60
H -0.00 -0.63 -2.82
H 0.82 0.62 -0.96
N 0.49 -1.47 3.02
O -1.91 0.68 0.58
H 2.27 -2.53 3.23
H -1.33 3.44 -2.91
N -1.53 1.17 -1.58
C 1.25 -2.58 3.59
C 1.90 -0.88 1.07
C -0.73 1.39 -2.73
N -1.73 -0.54 3.06
N -1.12 -1.73 4.77
H 0.00 -2.02 0.99

Structure: CN(c1nnn[nH]1)[C@@H]1C[C@H]1NC(=O)Nc1ccccc1